## Bond lengths and angles, calculated (gas phase, atoms numbered as in the SMILES, hydrogens last)

### Cc1ccncc1N

| bond | length (Å) |
| --- | --- |
| C1-C2 | 1.498 |
| C2:C3 | 1.389 |
| C3:C4 | 1.389 |
| C4:N5 | 1.335 |
| N5:C6 | 1.331 |
| C6:C7 | 1.396 |
| C7-N8 | 1.397 |
| C7:C2 | 1.399 |
| C1-H9 | 1.093 |
| C1-H10 | 1.091 |
| C1-H11 | 1.087 |
| C3-H12 | 1.082 |
| C4-H13 | 1.082 |
| C6-H14 | 1.085 |
| N8-H15 | 1.007 |
| N8-H16 | 1.007 |

| angle | value (degrees) |
| --- | --- |
| C1-C2-C3 | 122.3 |
| C1-C2-C7 | 120.6 |
| C3-C2-C7 | 117.1 |
| C2-C3-C4 | 120.2 |
| C3-C4-N5 | 122.9 |
| C4-N5-C6 | 117.1 |
| N5-C6-C7 | 124.3 |
| C6-C7-N8 | 120.6 |
| C6-C7-C2 | 118.4 |
| N8-C7-C2 | 121.0 |

### Cc1ccncc1S

| bond | length (Å) |
| --- | --- |
| C1-C2 | 1.496 |
| C2:C3 | 1.392 |
| C3:C4 | 1.388 |
| C4:N5 | 1.334 |
| N5:C6 | 1.332 |
| C6:C7 | 1.395 |
| C7-S8 | 1.769 |
| C7:C2 | 1.400 |
| C1-H9 | 1.090 |
| C1-H10 | 1.091 |
| C1-H11 | 1.087 |
| C3-H12 | 1.082 |
| C4-H13 | 1.082 |
| C6-H14 | 1.083 |
| S8-H15 | 1.337 |

| angle | value (degrees) |
| --- | --- |
| C1-C2-C3 | 121.4 |
| C1-C2-C7 | 122.1 |
| C3-C2-C7 | 116.5 |
| C2-C3-C4 | 120.1 |
| C3-C4-N5 | 123.5 |
| C4-N5-C6 | 116.7 |
| N5-C6-C7 | 124.1 |
| C6-C7-S8 | 117.5 |
| C6-C7-C2 | 119.1 |
| S8-C7-C2 | 123.3 |

### Cc1cnccc1Br

| bond | length (Å) |
| --- | --- |
| C1-C2 | 1.496 |
| C2:C3 | 1.397 |
| C3:N4 | 1.332 |
| N4:C5 | 1.334 |
| C5:C6 | 1.389 |
| C6:C7 | 1.386 |
| C7-Br8 | 1.887 |
| C7:C2 | 1.392 |
| C1-H9 | 1.088 |
| C1-H10 | 1.089 |
| C1-H11 | 1.089 |
| C3-H12 | 1.084 |
| C5-H13 | 1.082 |
| C6-H14 | 1.079 |

| angle | value (degrees) |
| --- | --- |
| C1-C2-C3 | 121.1 |
| C1-C2-C7 | 123.3 |
| C3-C2-C7 | 115.6 |
| C2-C3-N4 | 125.4 |
| C3-N4-C5 | 116.9 |
| N4-C5-C6 | 123.5 |
| C5-C6-C7 | 117.8 |
| C6-C7-Br8 | 119.0 |
| C6-C7-C2 | 120.7 |
| Br8-C7-C2 | 120.2 |

### Cc1cnccc1Cc1ccccc1

| bond | length (Å) |
| --- | --- |
| C1-C2 | 1.500 |
| C2:C3 | 1.393 |
| C3:N4 | 1.335 |
| N4:C5 | 1.333 |
| C5:C6 | 1.390 |
| C6:C7 | 1.390 |
| C7-C8 | 1.505 |
| C8-C9 | 1.514 |
| C9:C10 | 1.395 |
| C10:C11 | 1.390 |
| C11:C12 | 1.391 |
| C12:C13 | 1.390 |
| C13:C14 | 1.391 |
| C7:C2 | 1.401 |
| C14:C9 | 1.394 |
| C1-H15 | 1.091 |
| C1-H16 | 1.088 |
| C1-H17 | 1.090 |
| C3-H18 | 1.084 |
| C5-H19 | 1.083 |
| C6-H20 | 1.082 |
| C8-H21 | 1.092 |
| C8-H22 | 1.092 |
| C10-H23 | 1.082 |
| C11-H24 | 1.081 |
| C12-H25 | 1.081 |
| C13-H26 | 1.081 |
| C14-H27 | 1.083 |

| angle | value (degrees) |
| --- | --- |
| C1-C2-C3 | 120.3 |
| C1-C2-C7 | 122.1 |
| C3-C2-C7 | 117.5 |
| C2-C3-N4 | 125.1 |
| C3-N4-C5 | 116.6 |
| N4-C5-C6 | 123.3 |
| C5-C6-C7 | 119.8 |
| C6-C7-C8 | 120.9 |
| C6-C7-C2 | 117.8 |
| C8-C7-C2 | 121.4 |
| C7-C8-C9 | 113.6 |
| C8-C9-C10 | 120.9 |
| C8-C9-C14 | 120.4 |
| C10-C9-C14 | 118.7 |